Effects of one substituent (calculated, gas phase, 298.15 K, ±0.5 kcal/mol):

**Bond dissociation enthalpy**

| substituent | molecule | product | bond dissociation enthalpy (kcal/mol) |
| --- | --- | --- | --- |
| methylthio | CSCOCC(C)=O | [CH2]SC + CC(=O)C[O] | 78.5 |
| acetoxy | CC(=O)COCOC(C)=O | CC(=O)C[O] + [CH2]OC(C)=O | 88.5 |
| H | COCC(C)=O | [CH3] + CC(=O)C[O] | 83.0 |
| cyclopropyl | CC(=O)COCC1CC1 | CC(=O)C[O] + [CH2]C1CC1 | 82.5 |
| phenyl | CC(=O)COCc1ccccc1 | CC(=O)C[O] + [CH2]c1ccccc1 | 72.4 |
| trifluoromethyl | CC(=O)COCC(F)(F)F | CC(=O)C[O] + [CH2]C(F)(F)F | 83.9 |
| formyl | CC(=O)COCC=O | CC(=O)C[O] + [CH2]C=O | 75.3 |
| ethynyl | C#CCOCC(C)=O | C#C[CH2] + CC(=O)C[O] | 71.3 |
| acetamido | CC(=O)COCNC(C)=O | CC(=O)C[O] + [CH2]NC(C)=O | 82.9 |
| fluoro | CC(=O)COCF | CC(=O)C[O] + [CH2]F | 92.7 |
| hydroxymethyl | CC(=O)COCCO | CC(=O)C[O] + [CH2]CO | 86.7 |
| methoxycarbonyl | COC(=O)COCC(C)=O | [CH2]C(=O)OC + CC(=O)C[O] | 78.9 |

| substituent | molecule | product | bond dissociation enthalpy (kcal/mol) |
| --- | --- | --- | --- |
| carboxy | CC(CC(=O)O)OP(=O)(O)O | C[C](CC(=O)O)OP(=O)(O)O + [H] | 97.7 |
| acetyl | CC(=O)CC(C)OP(=O)(O)O | C[C](CC(C)=O)OP(=O)(O)O + [H] | 97.5 |
| methoxycarbonyl | COC(=O)CC(C)OP(=O)(O)O | COC(=O)C[C](C)OP(=O)(O)O + [H] | 97.7 |
| cyano | CC(CC#N)OP(=O)(O)O | C[C](CC#N)OP(=O)(O)O + [H] | 98.9 |
| trifluoromethyl | CC(CC(F)(F)F)OP(=O)(O)O | C[C](CC(F)(F)F)OP(=O)(O)O + [H] | 98.3 |
| cyclopropyl | CC(CC1CC1)OP(=O)(O)O | C[C](CC1CC1)OP(=O)(O)O + [H] | 98.3 |
| aminomethyl | CC(CCN)OP(=O)(O)O | C[C](CCN)OP(=O)(O)O + [H] | 96.0 |
| H | CC(C)OP(=O)(O)O | C[C](C)OP(=O)(O)O + [H] | 97.8 |

**Proton affinity**

| substituent | molecule | product | proton affinity (kcal/mol) |
| --- | --- | --- | --- |
| cyclopropyl | CC(C)(C)COCC1CC1 | CC(C)(C)C[OH+]CC1CC1 | 204.2 |
| chloro | CC(C)(C)COCCl | CC(C)(C)C[OH+]CCl | 186.1 |
| cyano | CC(C)(C)COCC#N | CC(C)(C)C[OH+]CC#N | 183.1 |
| trifluoromethyl | CC(C)(C)COCC(F)(F)F | CC(C)(C)C[OH+]CC(F)(F)F | 186.9 |
| H | COCC(C)(C)C | C[OH+]CC(C)(C)C | 196.6 |
| bromo | CC(C)(C)COCBr | CC(C)(C)C[OH+]CBr | 186.1 |
| methylthio | CSCOCC(C)(C)C | CSC[OH+]CC(C)(C)C | 199.0 |
| carboxy | CC(C)(C)COCC(=O)O | CC(C)(C)C[OH+]CC(=O)O | 199.4 |
| hydroxymethyl | CC(C)(C)COCCO | CC(C)(C)C[OH+]CCO | 204.4 |
| methyl | CCOCC(C)(C)C | CC[OH+]CC(C)(C)C | 200.1 |
| formyl | CC(C)(C)COCC=O | CC(C)(C)C[OH+]CC=O | 198.9 |
| methoxy | COCOCC(C)(C)C | COC[OH+]CC(C)(C)C | 197.7 |